Vibrations, computed (isolated molecules, harmonic):

N#C[C@@H]1C(=O)NC(=O)[C@H]1c1ccc([N+](=O)[O-])cc1, C11H7N3O4

Vibrational wavenumbers, cm⁻¹: 18, 32, 45, 55, 104, 118, 132, 156, 197, 222, 292, 320, 372, 409, 415, 453, 481, 493, 511, 533, 611, 634, 638, 643, 668, 703, 707, 739, 766, 849, 851, 866, 882, 905, 959, 986, 996, 1023, 1036, 1088, 1125, 1134, 1186, 1204, 1208, 1219, 1263, 1314, 1337, 1343, 1351, 1370, 1380, 1386, 1451, 1539, 1590, 1653, 1657, 1819, 1861, 2304, 3055, 3066, 3189, 3191, 3237, 3237, 3616
Zero-point energy: 455.8 kJ/mol
Entropy at 298.15 K (vibrations below 60 cm^-1 counted as 60): 517.6 J/(mol K)
Rotational constants (GHz): 0.903, 0.218, 0.192

N#C[C@@H]1C(=O)NC(=O)[C@@H]1c1ccncc1, C10H7N3O2

Vibrational wavenumbers, cm⁻¹: 7, 34, 71, 121, 131, 144, 211, 265, 294, 375, 378, 437, 466, 513, 536, 550, 629, 654, 674, 689, 720, 749, 769, 802, 834, 876, 905, 930, 980, 1005, 1008, 1013, 1082, 1095, 1112, 1191, 1207, 1219, 1245, 1254, 1276, 1315, 1333, 1353, 1378, 1382, 1449, 1533, 1616, 1646, 1819, 1860, 2306, 3063, 3114, 3174, 3178, 3190, 3198, 3616
Zero-point energy: 418.6 kJ/mol
Entropy at 298.15 K (vibrations below 60 cm^-1 counted as 60): 459.4 J/(mol K)
Rotational constants (GHz): 0.967, 0.521, 0.417

N#C[C@@H]1C(=O)NC(=O)[C@H]1c1ccncc1, C10H7N3O2

Vibrational wavenumbers, cm⁻¹: 20, 34, 74, 120, 133, 144, 214, 264, 283, 379, 381, 439, 452, 497, 524, 590, 633, 643, 666, 675, 681, 737, 755, 823, 873, 882, 905, 960, 982, 1005, 1010, 1024, 1088, 1096, 1112, 1188, 1206, 1216, 1246, 1263, 1267, 1331, 1340, 1363, 1380, 1382, 1448, 1534, 1612, 1648, 1818, 1860, 2304, 3054, 3065, 3177, 3179, 3193, 3202, 3616
Zero-point energy: 418.6 kJ/mol
Entropy at 298.15 K (vibrations below 60 cm^-1 counted as 60): 460.5 J/(mol K)
Rotational constants (GHz): 1.012, 0.457, 0.351

N#CC[C@@H]1C(=O)NC(=O)[C@@H]1Br, C6H5BrN2O2

Vibrational wavenumbers, cm⁻¹: 42, 55, 109, 141, 172, 194, 235, 353, 370, 404, 479, 546, 604, 633, 644, 659, 724, 767, 860, 908, 934, 969, 1042, 1145, 1183, 1196, 1238, 1247, 1293, 1337, 1358, 1373, 1394, 1474, 1815, 1857, 2302, 3036, 3082, 3132, 3166, 3622
Zero-point energy: 287.6 kJ/mol
Entropy at 298.15 K (vibrations below 60 cm^-1 counted as 60): 427.2 J/(mol K)
Rotational constants (GHz): 0.917, 0.785, 0.517

N#CC[C@@H]1C(=O)NC(=O)[C@H]1Br, C6H5BrN2O2

Vibrational wavenumbers, cm⁻¹: 33, 63, 101, 136, 146, 203, 245, 310, 359, 422, 452, 590, 598, 622, 643, 662, 741, 800, 839, 904, 928, 981, 1055, 1136, 1178, 1198, 1240, 1252, 1323, 1335, 1348, 1376, 1390, 1471, 1818, 1860, 2300, 3069, 3078, 3094, 3128, 3617
Zero-point energy: 287.4 kJ/mol
Entropy at 298.15 K (vibrations below 60 cm^-1 counted as 60): 429.6 J/(mol K)
Rotational constants (GHz): 1.089, 0.604, 0.484

N#CC[C@@H]1C(=O)NC(=O)[C@@H]1C#N, C7H5N3O2

Vibrational wavenumbers, cm⁻¹: 40, 56, 114, 134, 140, 176, 235, 334, 369, 399, 406, 482, 498, 605, 616, 646, 664, 733, 737, 829, 914, 927, 946, 980, 1072, 1147, 1190, 1220, 1236, 1279, 1321, 1342, 1360, 1378, 1394, 1480, 1820, 1864, 2297, 2303, 3065, 3077, 3118, 3128, 3617
Zero-point energy: 309.2 kJ/mol
Entropy at 298.15 K (vibrations below 60 cm^-1 counted as 60): 429.2 J/(mol K)
Rotational constants (GHz): 1.312, 0.815, 0.598